Distorted molecules: calculated positions (Å), displacements from the relaxed shape (Å), forces (eV/Å, ±0.009) and work on the way back, half of force times distance (eV); atoms in the order of the SMILES, hydrogens last

N[C@@H](Cc1ccncc1)c1cccs1

atom  x (Å)   y (Å)   z (Å)   dx (Å)  dy (Å)  dz (Å)  Fx (eV/Å)  Fy (eV/Å)  Fz (eV/Å)  work (eV)
N1    -0.659  1.215   2.776   -0.013  -0.024  0.015   1.096      3.636      -3.052     0.074
C2    -0.008  0.579   1.625   0.024   -0.007  0.018   -1.279     0.960      -0.930     0.027
C3    -0.805  -0.679  1.311   0.041   0.004   0.009   -1.845     0.333      -0.531     0.040
C4    -0.308  -1.432  0.106   -0.010  0.025   -0.036  1.053      -1.278     1.852      0.055
C5    0.654   -2.418  0.321   -0.027  0.013   0.005   0.700      -0.327     -1.336     0.015
C6    1.223   -3.073  -0.821  0.033   0.021   -0.027  -1.204     0.459      1.652      0.037
N7    0.795   -2.867  -2.039  0.001   -0.011  0.007   -0.239     0.697      -0.905     0.007
C8    -0.160  -1.911  -2.195  -0.015  0.009   0.013   1.029      -1.696     -3.211     0.036
C9    -0.715  -1.232  -1.200  -0.003  -0.029  -0.037  -1.208     1.907      1.578      0.055
C10   -0.011  1.546   0.444   0.009   0.015   -0.003  -0.176     -0.553     0.700      0.006
C11   0.959   1.698   -0.499  -0.005  -0.001  -0.012  -0.265     0.534      0.295      0.001
C12   0.625   2.631   -1.507  0.030   0.033   0.019   -0.629     -0.417     0.247      0.014
C13   -0.640  3.097   -1.343  0.026   0.006   0.013   -0.666     0.829      -0.663     0.010
S14   -1.389  2.510   0.059   0.017   0.030   -0.004  -0.061     -0.391     0.439      0.007
H15   -0.124  2.095   2.996   0.010   0.019   -0.011  -0.891     -1.283     -0.129     0.016
H16   -0.610  0.642   3.520   0.021   0.017   -0.044  0.169      -2.281     3.204      0.088
H17   1.003   0.280   1.774   -0.007  -0.004  -0.003  1.071      -0.131     0.324      0.004
H18   -1.869  -0.370  1.121   0.008   0.011   0.009   0.867      -0.113     0.207      -0.004
H19   -0.844  -1.271  2.236   0.000   0.039   0.039   0.222      -0.266     -0.431     0.014
H20   1.014   -2.703  1.302   -0.027  -0.023  -0.004  -0.100     0.224      0.037      0.001
H21   1.960   -3.836  -0.688  0.011   0.021   -0.016  0.422      -0.296     0.076      0.001
H22   -0.468  -1.731  -3.260  -0.010  0.003   -0.033  0.275      -0.218     1.199      0.021
H23   -1.452  -0.471  -1.385  0.011   -0.021  -0.020  -0.245     0.177      -0.216     0.001
H24   1.894   1.216   -0.435  -0.017  0.035   0.003   0.877      -0.560     0.031      0.017
H25   1.240   2.879   -2.327  0.003   0.012   0.024   0.566      0.239      -0.681     0.006
H26   -1.221  3.768   -1.980  -0.032  -0.034  -0.007  0.458      -0.188     0.243      0.005

Sum of the work: 0.556 eV. Energy above the relaxed shape: 0.544 eV

OCC/C(=C\C1CCC1)C1CC1

atom  x (Å)   y (Å)   z (Å)   dx (Å)  dy (Å)  dz (Å)  Fx (eV/Å)  Fy (eV/Å)  Fz (eV/Å)  work (eV)
O1    2.429   1.058   0.775   0.212   0.029   -0.021  -5.962     -1.192     -1.186     0.637
C2    2.479   -0.385  0.977   0.064   -0.053  -0.162  3.518      2.200      4.726      0.329
C3    1.838   -1.315  0.144   0.285   -0.050  -0.147  -9.751     -1.630     21.684     2.943
C4    0.062   -1.084  0.426   -0.022  -0.092  -0.062  8.199      -3.103     1.437      -0.008
C5    -0.588  -0.233  -0.168  0.055   -0.012  0.169   -7.277     4.916      -5.414     0.687
C6    -0.211  0.409   -1.347  -0.029  -0.091  0.206   2.411      4.302      -5.588     0.806
C7    -0.239  2.142   -1.590  0.119   0.098   0.006   -7.677     -5.193     -0.224     0.712
C8    -0.721  1.894   -3.012  -0.005  -0.024  0.080   5.768      -3.051     -0.545     0.000
C9    -1.150  0.289   -2.732  -0.090  -0.147  0.097   5.894      2.964      -0.657     0.515
C10   -0.416  -1.646  1.538   0.073   -0.049  -0.183  -3.944     -2.020     9.339      0.949
C11   -1.815  -1.159  2.405   -0.043  -0.019  0.061   2.924      -3.314     -0.580     0.049
C12   -0.560  -0.976  3.177   -0.091  -0.151  0.155   -0.413     8.997      -9.124     1.368
H13   1.216   1.130   0.701   -0.052  -0.052  -0.078  5.257      0.171      0.259      0.151
H14   2.165   -0.478  2.123   -0.042  0.018   -0.077  0.821      -0.541     -2.343     -0.068
H15   3.566   -0.697  0.837   0.097   -0.160  -0.127  -0.763     0.919      0.779      0.160
H16   1.798   -2.244  0.634   0.029   0.051   0.048   0.922      -1.465     -0.073     0.026
H17   1.942   -1.243  -0.648  0.101   -0.089  0.105   3.442      1.417      -23.116    1.103
H18   -1.730  -0.147  -0.317  -0.034  -0.062  -0.210  1.186      -0.441     2.091      0.226
H19   0.846   0.221   -1.689  -0.004  -0.040  0.114   -0.965     -0.095     0.359      -0.024
H20   0.470   2.732   -1.328  -0.030  0.080   -0.015  5.496      3.168      1.059      -0.036
H21   -1.108  2.639   -1.106  0.118   0.295   -0.097  0.088      -0.830     0.493      0.141
H22   -1.333  2.555   -3.496  0.167   -0.005  -0.012  -2.029     1.479      -0.838     0.168
H23   0.329   1.992   -3.617  0.160   -0.021  0.101   -2.466     -0.796     0.687      0.154
H24   -0.739  -0.377  -3.583  0.061   -0.074  0.001   -1.272     0.728      1.756      0.065
H25   -2.136  0.413   -2.542  -0.026  0.095   0.018   -3.190     -0.761     0.515      -0.010
H26   -0.281  -2.591  2.001   -0.008  0.062   0.171   0.772      -1.376     -1.203     0.149
H27   -2.182  -0.357  1.797   0.120   -0.039  -0.090  -1.024     0.096      0.578      0.089
H28   -2.267  -2.173  2.707   0.138   -0.280  -0.080  -0.401     2.250      -0.865     0.308
H29   -0.076  0.301   3.156   0.053   0.102   0.180   -1.629     -3.907     0.052      0.238
H30   -0.268  -1.370  3.980   -0.053  -0.017  0.051   2.065      -3.896     5.942      -0.130

Sum of the work: 11.695 eV. Energy above the relaxed shape: 11.850 eV